# Electron affinities of radicals (computed, isolated molecules, 298.15 K, machine-learned potential, ±0.5 kcal/mol)

radical: anion | electron affinity (kcal/mol)
O=CN1CCN([S])CC1: O=CN1CCN([S-])CC1 | 39.6
[O]CN1CCN(C=O)CC1: O=CN1CCN(C[O-])CC1 | 56.4
[O]C(=O)N1CCN(c2ccccc2)CC1: O=C([O-])N1CCN(c2ccccc2)CC1 | 81.5
[O]C(=O)N1CCN(C=O)CC1: O=CN1CCN(C(=O)[O-])CC1 | 86.2
[O]C(=O)N1CCN([N+](=O)[O-])CC1: O=C([O-])N1CCN([N+](=O)[O-])CC1 | 89.8